# Electron affinities of radicals, calculated (gas phase, 298.15 K, ±3 kJ/mol)

radical	anion	electron affinity (kJ/mol)
[CH2]C(=O)Oc1ccc2c(SC)c[nH]c2c1	[CH2-]C(=O)Oc1ccc2c(SC)c[nH]c2c1	215
COC(=O)C1(CN)Cc2c(CC[O])ccnc21	COC(=O)C1(CN)Cc2c(CC[O-])ccnc21	234
CSC1=C[N]c2cc(OC(C)=O)ccc21	CSc1c[n-]c2cc(OC(C)=O)ccc12	258
NCC([O])Cc1ccc(C(F)(F)F)cc1	NCC([O-])Cc1ccc(C(F)(F)F)cc1	261
[CH2]S(=O)(=O)c1cc(O)ccc1C(=O)Nc1nnno1	[CH2-]S(=O)(=O)c1cc(O)ccc1C(=O)Nc1nnno1	314
CS(=O)(=O)c1cc([O])ccc1C(=O)Nc1nnno1	CS(=O)(=O)c1cc([O-])ccc1C(=O)Nc1nnno1	366
CS(=O)(=O)c1cc(O)ccc1C(=O)[N]c1nnno1	CS(=O)(=O)c1cc(O)ccc1C(=O)[N-]c1nnno1	425